Bond dissociation enthalpy by substituent (computed, isolated molecules, 298.15 K, ±2 kJ/mol)

substituent    molecule                             product                                 bond dissociation enthalpy (kJ/mol)
methyl         CCC(=O)c1cccc(NC(C)=O)c1             CC[C]=O + CC(=O)Nc1c[c]ccc1             412.0
H              CC(=O)Nc1cccc(C(C)=O)c1              CC(=O)Nc1c[c]ccc1 + C[C]=O              411.7
carbamoyl      CC(=O)Nc1cccc(C(=O)CC(N)=O)c1        CC(=O)Nc1c[c]ccc1 + NC(=O)C[C]=O        418.7
acetamido      CC(=O)NCC(=O)c1cccc(NC(C)=O)c1       CC(=O)NC[C]=O + CC(=O)Nc1c[c]ccc1       424.3
isopropyl      CC(=O)Nc1cccc(C(=O)CC(C)C)c1         CC(=O)Nc1c[c]ccc1 + CC(C)C[C]=O         411.4
ethynyl        C#CCC(=O)c1cccc(NC(C)=O)c1           C#CC[C]=O + CC(=O)Nc1c[c]ccc1           415.3
methylthio     CSCC(=O)c1cccc(NC(C)=O)c1            CSC[C]=O + CC(=O)Nc1c[c]ccc1            413.8
dimethylamino  CC(=O)Nc1cccc(C(=O)CN(C)C)c1         CC(=O)Nc1c[c]ccc1 + CN(C)C[C]=O         403.6
acetyl         CC(=O)CC(=O)c1cccc(NC(C)=O)c1        CC(=O)C[C]=O + CC(=O)Nc1c[c]ccc1        416.9
tert-butyl     CC(=O)Nc1cccc(C(=O)CC(C)(C)C)c1      CC(=O)Nc1c[c]ccc1 + CC(C)(C)C[C]=O      405.7
carboxy        CC(=O)Nc1cccc(C(=O)CC(=O)O)c1        CC(=O)Nc1c[c]ccc1 + O=[C]CC(=O)O        418.0
nitro          CC(=O)Nc1cccc(C(=O)C[N+](=O)[O-])c1  CC(=O)Nc1c[c]ccc1 + O=[C]C[N+](=O)[O-]  420.0

substituent  molecule                         product                                 bond dissociation enthalpy (kJ/mol)
methylthio   CSCC(=O)N(C)C[N+](=O)[O-]        CSCC(=O)[N]C[N+](=O)[O-] + [CH3]        386.1
methoxy      COCC(=O)N(C)C[N+](=O)[O-]        COCC(=O)[N]C[N+](=O)[O-] + [CH3]        396.4
acetoxy      CC(=O)OCC(=O)N(C)C[N+](=O)[O-]   CC(=O)OCC(=O)[N]C[N+](=O)[O-] + [CH3]   388.0
hydroxy      CN(C[N+](=O)[O-])C(=O)CO         [CH3] + O=C(CO)[N]C[N+](=O)[O-]         395.0
amino        CN(C[N+](=O)[O-])C(=O)CN         [CH3] + NCC(=O)[N]C[N+](=O)[O-]         386.5
aminomethyl  CN(C[N+](=O)[O-])C(=O)CCN        [CH3] + NCCC(=O)[N]C[N+](=O)[O-]        389.6
fluoro       CN(C[N+](=O)[O-])C(=O)CF         [CH3] + O=C(CF)[N]C[N+](=O)[O-]         389.3
phenyl       CN(C[N+](=O)[O-])C(=O)Cc1ccccc1  [CH3] + O=C(Cc1ccccc1)[N]C[N+](=O)[O-]  388.6
cyclopropyl  CN(C[N+](=O)[O-])C(=O)CC1CC1     [CH3] + O=C(CC1CC1)[N]C[N+](=O)[O-]     384.5
H            CC(=O)N(C)C[N+](=O)[O-]          CC(=O)[N]C[N+](=O)[O-] + [CH3]          387.0
tert-butyl   CN(C[N+](=O)[O-])C(=O)CC(C)(C)C  [CH3] + CC(C)(C)CC(=O)[N]C[N+](=O)[O-]  384.7
isopropyl    CC(C)CC(=O)N(C)C[N+](=O)[O-]     CC(C)CC(=O)[N]C[N+](=O)[O-] + [CH3]     385.5

substituent      molecule                     product                              bond dissociation enthalpy (kJ/mol)
ethynyl          C#CCOc1cccc(C=O)c1           C#CCOc1c[c]cc(C=O)c1 + [H]           473.1
acetamido        CC(=O)NCOc1cccc(C=O)c1       CC(=O)NCOc1c[c]cc(C=O)c1 + [H]       471.7
vinyl            C=CCOc1cccc(C=O)c1           C=CCOc1c[c]cc(C=O)c1 + [H]           472.9
cyano            N#CCOc1cccc(C=O)c1           N#CCOc1c[c]cc(C=O)c1 + [H]           474.2
methoxycarbonyl  COC(=O)COc1cccc(C=O)c1       COC(=O)COc1c[c]cc(C=O)c1 + [H]       473.2
benzyl           O=Cc1cccc(OCCc2ccccc2)c1     O=Cc1c[c]cc(OCCc2ccccc2)c1 + [H]     472.6
nitro            O=Cc1cccc(OC[N+](=O)[O-])c1  O=Cc1c[c]cc(OC[N+](=O)[O-])c1 + [H]  474.6
chloro           O=Cc1cccc(OCCl)c1            O=Cc1c[c]cc(OCCl)c1 + [H]            473.9
acetoxy          CC(=O)OCOc1cccc(C=O)c1       CC(=O)OCOc1c[c]cc(C=O)c1 + [H]       473.4
amino            NCOc1cccc(C=O)c1             NCOc1c[c]cc(C=O)c1 + [H]             472.0
hydroxy          O=Cc1cccc(OCO)c1             O=Cc1c[c]cc(OCO)c1 + [H]             472.4
methoxy          COCOc1cccc(C=O)c1            COCOc1c[c]cc(C=O)c1 + [H]            472.3